Tautomers, computed (isolated molecules, 298.15 K, ±1.5 kJ/mol)

| tautomer A | tautomer B | ΔH (A to B) (kJ/mol) | ΔG (A to B) (kJ/mol) |
| --- | --- | --- | --- |
| N=C=NCCC(=O)O | N=C=NCC=C(O)O | 100 | 100 |